# Calculated conformers (isolated molecules, atoms numbered as in the SMILES, hydrogens last, from a machine-learned potential, ±0.1 kcal/mol)

## C#CC[C@H](C=C)N/C=C/S(C)(=O)=O

conformer: shape, ΔE (kcal/mol)
- 1: C2-C3-C4-C5 67°; C3-C4-C5-C6 117°; C3-C4-N7-C8 -162°; C4-N7-C8-C9 7°; C8-C9-S10-C11 111°, 0.00
- 2: C2-C3-C4-C5 66°; C3-C4-C5-C6 118°; C3-C4-N7-C8 -163°; C4-N7-C8-C9 9°; C8-C9-S10-C11 -108°, 0.22
- 3: C2-C3-C4-C5 -71°; C3-C4-C5-C6 -2°; C3-C4-N7-C8 -74°; C4-N7-C8-C9 -6°; C8-C9-S10-C11 110°, 1.30
- 4: C2-C3-C4-C5 65°; C3-C4-C5-C6 124°; C3-C4-N7-C8 -165°; C4-N7-C8-C9 -159°; C8-C9-S10-C11 109°, 1.45
- 5: C2-C3-C4-C5 66°; C3-C4-C5-C6 123°; C3-C4-N7-C8 -163°; C4-N7-C8-C9 -164°; C8-C9-S10-C11 -110°, 1.46

## C#CC[C@H](C=C)N/C=C/SC

- 1: C2-C3-C4-C5 66°; C3-C4-C5-C6 116°; C3-C4-N7-C8 -168°; C4-N7-C8-C9 14°; C8-C9-S10-C11 115°, 0.00
- 2: C2-C3-C4-C5 66°; C3-C4-C5-C6 -136°; C3-C4-N7-C8 -71°; C4-N7-C8-C9 142°; C8-C9-S10-C11 122°, 0.95
- 3: C2-C3-C4-C5 69°; C3-C4-C5-C6 -123°; C3-C4-N7-C8 -162°; C4-N7-C8-C9 -156°; C8-C9-S10-C11 109°, 1.02
- 4: C2-C3-C4-C5 -176°; C3-C4-C5-C6 -107°; C3-C4-N7-C8 -167°; C4-N7-C8-C9 152°; C8-C9-S10-C11 -113°, 1.40
- 5: C2-C3-C4-C5 69°; C3-C4-C5-C6 2°; C3-C4-N7-C8 -69°; C4-N7-C8-C9 146°; C8-C9-S10-C11 -108°, 1.60

## C#CC[C@H](C=C)N/C=C\SC

- 1: C2-C3-C4-C5 69°; C3-C4-C5-C6 -120°; C3-C4-N7-C8 -162°; C4-N7-C8-C9 -155°; C8-C9-S10-C11 -75°, 0.00
- 2: C2-C3-C4-C5 -59°; C3-C4-C5-C6 -120°; C3-C4-N7-C8 -160°; C4-N7-C8-C9 -149°; C8-C9-S10-C11 126°, 0.35
- 3: C2-C3-C4-C5 66°; C3-C4-C5-C6 121°; C3-C4-N7-C8 -169°; C4-N7-C8-C9 -155°; C8-C9-S10-C11 -76°, 0.37
- 4: C2-C3-C4-C5 -64°; C3-C4-C5-C6 -134°; C3-C4-N7-C8 -70°; C4-N7-C8-C9 149°; C8-C9-S10-C11 -123°, 0.68
- 5: C2-C3-C4-C5 -66°; C3-C4-C5-C6 116°; C3-C4-N7-C8 -177°; C4-N7-C8-C9 153°; C8-C9-S10-C11 78°, 1.25

## C#CC[C@H](C=C)N/C=C\c1ccc(OC)cc1

- 1: C2-C3-C4-C5 67°; C3-C4-C5-C6 -134°; C3-C4-N7-C8 -71°; C4-N7-C8-C9 148°; C8-C9-C10-C11 34°, 0.00
- 2: C2-C3-C4-C5 65°; C3-C4-C5-C6 122°; C3-C4-N7-C8 -173°; C4-N7-C8-C9 -147°; C8-C9-C10-C11 -138°, 0.64
- 3: C2-C3-C4-C5 70°; C3-C4-C5-C6 -123°; C3-C4-N7-C8 -165°; C4-N7-C8-C9 -159°; C8-C9-C10-C11 36°, 0.68
- 4: C2-C3-C4-C5 69°; C3-C4-C5-C6 4°; C3-C4-N7-C8 -163°; C4-N7-C8-C9 -150°; C8-C9-C10-C11 -34°, 0.75

## C#CC[C@H](C=C)N/C=C/c1ccc([N+](=O)[O-])cc1

- 1: C2-C3-C4-C5 64°; C3-C4-C5-C6 -140°; C3-C4-N7-C8 -72°; C4-N7-C8-C9 -14°; C8-C9-C10-C11 9°, 0.00
- 2: C2-C3-C4-C5 69°; C3-C4-C5-C6 -123°; C3-C4-N7-C8 -162°; C4-N7-C8-C9 -156°; C8-C9-C10-C11 11°, 0.10
- 3: C2-C3-C4-C5 65°; C3-C4-C5-C6 121°; C3-C4-N7-C8 -172°; C4-N7-C8-C9 -151°; C8-C9-C10-C11 17°, 0.12
- 4: C2-C3-C4-C5 68°; C3-C4-C5-C6 8°; C3-C4-N7-C8 -159°; C4-N7-C8-C9 10°; C8-C9-C10-C11 -11°, 0.41
- 5: C2-C3-C4-C5 -73°; C3-C4-C5-C6 116°; C3-C4-N7-C8 -80°; C4-N7-C8-C9 9°; C8-C9-C10-C11 167°, 0.42

## C#CC[C@H](C=C)N/C=C\c1ccc([N+](=O)[O-])cc1

- 1: C2-C3-C4-C5 176°; C3-C4-C5-C6 115°; C3-C4-N7-C8 -178°; C4-N7-C8-C9 156°; C8-C9-C10-C11 -153°, 0.00
- 2: C2-C3-C4-C5 71°; C3-C4-C5-C6 -121°; C3-C4-N7-C8 -162°; C4-N7-C8-C9 -157°; C8-C9-C10-C11 -30°, 0.17
- 3: C2-C3-C4-C5 -179°; C3-C4-C5-C6 -108°; C3-C4-N7-C8 -168°; C4-N7-C8-C9 156°; C8-C9-C10-C11 -152°, 0.77
- 4: C2-C3-C4-C5 68°; C3-C4-C5-C6 -135°; C3-C4-N7-C8 -72°; C4-N7-C8-C9 150°; C8-C9-C10-C11 -149°, 0.97
- 5: C2-C3-C4-C5 -180°; C3-C4-C5-C6 4°; C3-C4-N7-C8 65°; C4-N7-C8-C9 -150°; C8-C9-C10-C11 -33°, 1.20